Conformers (computed, isolated molecules, atoms numbered as in the SMILES, hydrogens last, from a machine-learned potential, ±0.4 kJ/mol):

**CC(=O)Cc1nccc(C(C)=O)n1**

conformer: shape | ΔE (kJ/mol)
- 1: C1-C2-C4-C5 -177°; C2-C4-C5-N6 93°; C8-C9-C10-C11 -177° | 0.00
- 2: C1-C2-C4-C5 -178°; C2-C4-C5-N6 -94°; C8-C9-C10-C11 175° | 0.08
- 3: C1-C2-C4-C5 -37°; C2-C4-C5-N6 100°; C8-C9-C10-C11 178° | 1.72
- 4: C1-C2-C4-C5 -82°; C2-C4-C5-N6 83°; C8-C9-C10-C11 -179° | 2.53
- 5: C1-C2-C4-C5 -32°; C2-C4-C5-N6 -79°; C8-C9-C10-C11 180° | 2.69

**CSCC(=O)OC(=O)Cc1ccco1**

- 1: C1-S2-C3-C4 60°; S2-C3-C4-O5 -126°; C3-C4-O6-C7 37°; C4-O6-C7-O8 24°; O6-C7-C9-C10 -168° | 0.00
- 2: C1-S2-C3-C4 -69°; S2-C3-C4-O5 10°; C3-C4-O6-C7 -162°; C4-O6-C7-O8 -137°; O6-C7-C9-C10 35° | 0.17
- 3: C1-S2-C3-C4 -61°; S2-C3-C4-O5 107°; C3-C4-O6-C7 126°; C4-O6-C7-O8 -12°; O6-C7-C9-C10 -44° | 2.18
- 4: C1-S2-C3-C4 69°; S2-C3-C4-O5 -91°; C3-C4-O6-C7 171°; C4-O6-C7-O8 128°; O6-C7-C9-C10 -46° | 4.29
- 5: C1-S2-C3-C4 -65°; S2-C3-C4-O5 -9°; C3-C4-O6-C7 -80°; C4-O6-C7-O8 -2°; O6-C7-C9-C10 -46° | 7.31

**NS(=O)(=O)/C(=N\O)c1cn[nH]n1**

- 1: H13-N1-S2-O3 55°; N1-S2-C5-N6 -124°; C5-N6-O7-H15 2°; S2-C5-C8-C9 159°; hydrogen bond N1-H···N12 2.27 Å; hydrogen bond O7-H···O4 1.74 Å | 0.00
- 2: H13-N1-S2-O3 -22°; N1-S2-C5-N6 122°; C5-N6-O7-H15 -3°; S2-C5-C8-C9 -168°; hydrogen bond O7-H···O4 1.75 Å | 7.66
- 3: H13-N1-S2-O3 -20°; N1-S2-C5-N6 -57°; C5-N6-O7-H15 -177°; S2-C5-C8-C9 25° | 15.17
- 4: H13-N1-S2-O3 23°; N1-S2-C5-N6 -135°; C5-N6-O7-H15 -179°; S2-C5-C8-C9 178° | 20.59

**O=Cc1cccc(C(=O)OCC(F)(F)F)c1**

- 1: O1-C2-C3-C4 1°; C6-C7-C8-O9 180°; C7-C8-O10-C11 -180°; C8-O10-C11-C12 -179°; O10-C11-C12-F13 -60° | 0.00
- 2: O1-C2-C3-C4 0°; C6-C7-C8-O9 -2°; C7-C8-O10-C11 -180°; C8-O10-C11-C12 175°; O10-C11-C12-F13 60° | 0.13
- 3: O1-C2-C3-C4 0°; C6-C7-C8-O9 178°; C7-C8-O10-C11 177°; C8-O10-C11-C12 -103°; O10-C11-C12-F13 180° | 1.38
- 4: O1-C2-C3-C4 0°; C6-C7-C8-O9 -2°; C7-C8-O10-C11 177°; C8-O10-C11-C12 -103°; O10-C11-C12-F13 179° | 1.43
- 5: O1-C2-C3-C4 180°; C6-C7-C8-O9 178°; C7-C8-O10-C11 -180°; C8-O10-C11-C12 176°; O10-C11-C12-F13 60° | 2.73

**NC(=O)C[C@H](O)[C@H](O)c1cccs1**

- 1: H14-N1-C2-O3 3°; N1-C2-C4-C5 -148°; C2-C4-C5-O6 -60°; C4-C5-O6-H19 47°; C4-C5-C7-O8 64°; hydrogen bond O6-H···O3 1.87 Å; hydrogen bond O8-H···O6 2.17 Å | 0.00
- 2: H14-N1-C2-O3 -9°; N1-C2-C4-C5 -90°; C2-C4-C5-O6 76°; C4-C5-O6-H19 -177°; C4-C5-C7-O8 -52°; hydrogen bond O8-H···O3 2.04 Å | 4.07
- 3: H14-N1-C2-O3 -175°; N1-C2-C4-C5 -133°; C2-C4-C5-O6 53°; C4-C5-O6-H19 -100°; C4-C5-C7-O8 79°; hydrogen bond O6-H···O8 2.13 Å; hydrogen bond O8-H···O3 1.74 Å | 4.29
- 4: H14-N1-C2-O3 -180°; N1-C2-C4-C5 42°; C2-C4-C5-O6 -72°; C4-C5-O6-H19 -173°; C4-C5-C7-O8 176°; hydrogen bond N1-H···O6 2.06 Å; hydrogen bond O6-H···O8 2.18 Å | 8.56

**CC(=O)[C@H]1CC[C@H](N)C1=O**

- 1: C1-C2-C4-C5 165°; C6-C7-N8-H20 88° | 0.00
- 2: C1-C2-C4-C5 165°; C6-C7-N8-H20 -57° | 0.49
- 3: C1-C2-C4-C5 168°; C6-C7-N8-H20 -171° | 6.26
- 4: C1-C2-C4-C5 -86°; C6-C7-N8-H20 87° | 11.04